**Conformers, computed (isolated molecules, atoms numbered as in the SMILES, hydrogens last, from a machine-learned potential, ±0.1 kcal/mol)**

NNC(=O)c1nc2ccncc2s1:

conformer	shape	energy above the lowest (kcal/mol)
1	H14-N1-N2-C3 59°; N1-N2-C3-O4 -1°; N2-C3-C5-N6 0°	0.00
2	H14-N1-N2-C3 61°; N1-N2-C3-O4 -176°; N2-C3-C5-N6 7°	5.71
3	H14-N1-N2-C3 83°; N1-N2-C3-O4 -8°; N2-C3-C5-N6 -149°	6.74

NN[C@@H](B(O)O)c1nn[nH]n1:

conformer	shape	energy above the lowest (kcal/mol)
1	H12-N1-N2-C3 -77°; N1-N2-C3-B4 165°; N2-C3-B4-O5 -21°; C3-B4-O5-H16 3°; C3-B4-O6-H17 -5°; hydrogen bond O6-H···N11 2.11 Å	0.00
2	H12-N1-N2-C3 88°; N1-N2-C3-B4 -178°; N2-C3-B4-O5 -140°; C3-B4-O5-H16 -177°; C3-B4-O6-H17 -180°	5.64
3	H12-N1-N2-C3 -79°; N1-N2-C3-B4 -175°; N2-C3-B4-O5 39°; C3-B4-O5-H16 -179°; C3-B4-O6-H17 -177°	6.60
4	H12-N1-N2-C3 92°; N1-N2-C3-B4 -72°; N2-C3-B4-O5 -160°; C3-B4-O5-H16 -177°; C3-B4-O6-H17 -178°	9.37

NN[C@@](Br)(C(=O)c1nnon1)C(F)(F)F:

conformer	shape	energy above the lowest (kcal/mol)
1	H16-N1-N2-C3 -155°; N1-N2-C3-Br4 -67°; N2-C3-C5-O6 -148°; C3-C5-C7-N8 -175°; N2-C3-C12-F13 174°	0.00
2	H16-N1-N2-C3 80°; N1-N2-C3-Br4 46°; N2-C3-C5-O6 -15°; C3-C5-C7-N8 47°; N2-C3-C12-F13 -66°	0.91
3	H16-N1-N2-C3 40°; N1-N2-C3-Br4 -55°; N2-C3-C5-O6 0°; C3-C5-C7-N8 -167°; N2-C3-C12-F13 168°; hydrogen bond N1-H···O6 2.26 Å	1.07
4	H16-N1-N2-C3 151°; N1-N2-C3-Br4 -161°; N2-C3-C5-O6 135°; C3-C5-C7-N8 173°; N2-C3-C12-F13 -63°	1.38
5	H16-N1-N2-C3 -89°; N1-N2-C3-Br4 -158°; N2-C3-C5-O6 134°; C3-C5-C7-N8 -4°; N2-C3-C12-F13 -62°	1.89

NN[C@@H](C(=O)O)c1noc(Cl)n1:

conformer	shape	energy above the lowest (kcal/mol)
1	H13-N1-N2-C3 79°; N1-N2-C3-C4 62°; N2-C3-C4-O5 0°; C3-C4-O6-H17 180°; N2-C3-C7-N8 116°	0.00
2	H13-N1-N2-C3 -148°; N1-N2-C3-C4 -170°; N2-C3-C4-O5 28°; C3-C4-O6-H17 -177°; N2-C3-C7-N8 142°	0.05
3	H13-N1-N2-C3 -75°; N1-N2-C3-C4 -59°; N2-C3-C4-O5 -153°; C3-C4-O6-H17 3°; N2-C3-C7-N8 123°	0.26
4	H13-N1-N2-C3 -86°; N1-N2-C3-C4 177°; N2-C3-C4-O5 -155°; C3-C4-O6-H17 178°; N2-C3-C7-N8 100°	1.66
5	H13-N1-N2-C3 176°; N1-N2-C3-C4 -50°; N2-C3-C4-O5 -161°; C3-C4-O6-H17 9°; N2-C3-C7-N8 123°; hydrogen bond N1-H···N12 2.25 Å	2.08